Calculated interaction energies of C[C@@H](Cl)[C@@H]1CO1 and ethane (CC), O···C (gas phase, molecules kept rigid in the shapes that they have in contact, zero with the same shapes far apart, ±0.004 eV)

distance (Å)  interaction energy (eV)
3.17          -0.040
3.37          -0.081
3.57          -0.090
3.77          -0.085
3.97          -0.074
4.27          -0.057
4.57          -0.042
5.07          -0.024
5.57          -0.014
6.57          -0.006
7.57          -0.003
9.57          -0.001